Conformers of C#C[C@H](C=C)C[C@@H](F)C=C, computed (gas phase, atoms numbered as in the SMILES, hydrogens last, ±0.1 kcal/mol)

conformer: shape | ΔE (kcal/mol)
- 1: C2-C3-C4-C5 126°; C2-C3-C6-C7 -173°; C3-C6-C7-F8 59°; C6-C7-C9-C10 117° | 0.00
- 2: C2-C3-C4-C5 126°; C2-C3-C6-C7 -174°; C3-C6-C7-F8 58°; C6-C7-C9-C10 10° | 0.85
- 3: C2-C3-C4-C5 -4°; C2-C3-C6-C7 -84°; C3-C6-C7-F8 -66°; C6-C7-C9-C10 -124° | 1.26
- 4: C2-C3-C4-C5 -4°; C2-C3-C6-C7 -79°; C3-C6-C7-F8 -62°; C6-C7-C9-C10 115° | 1.53
- 5: C2-C3-C4-C5 -115°; C2-C3-C6-C7 -165°; C3-C6-C7-F8 63°; C6-C7-C9-C10 -117° | 1.71